## Bond dissociation enthalpy by substituent (computed, gas phase, 298.15 K, machine-learned potential, ±2 kJ/mol)

substituent: molecule | product | bond dissociation enthalpy (kJ/mol)
- hydroxymethyl: OCc1c[nH]c2cc(S)ccc12 | OCc1c[nH]c2[c]c(S)ccc12 + [H] | 476.3
- acetamido: CC(=O)Nc1c[nH]c2cc(S)ccc12 | CC(=O)Nc1c[nH]c2[c]c(S)ccc12 + [H] | 476.8
- acetoxy: CC(=O)Oc1c[nH]c2cc(S)ccc12 | CC(=O)Oc1c[nH]c2[c]c(S)ccc12 + [H] | 477.0
- cyano: N#Cc1c[nH]c2cc(S)ccc12 | N#Cc1c[nH]c2[c]c(S)ccc12 + [H] | 478.1
- trifluoromethyl: FC(F)(F)c1c[nH]c2cc(S)ccc12 | FC(F)(F)c1c[nH]c2[c]c(S)ccc12 + [H] | 479.5

- aminomethyl: CC(=O)NCC(=O)NCCN | CC(=O)NCC(=O)[N]CCN + [H] | 450.1
- methylthio: CSCNC(=O)CNC(C)=O | CSC[N]C(=O)CNC(C)=O + [H] | 454.0
- acetamido: CC(=O)NCNC(=O)CNC(C)=O | CC(=O)NC[N]C(=O)CNC(C)=O + [H] | 458.3
- bromo: CC(=O)NCC(=O)NCBr | CC(=O)NCC(=O)[N]CBr + [H] | 466.6
- nitro: CC(=O)NCC(=O)NC[N+](=O)[O-] | CC(=O)NCC(=O)[N]C[N+](=O)[O-] + [H] | 484.7

- tert-butyl: CC(C)(C)C(NC(=O)c1ccccc1)[N+](=O)[O-] | CC(C)(C)C([N]C(=O)c1ccccc1)[N+](=O)[O-] + [H] | 454.2
- methoxy: COC(NC(=O)c1ccccc1)[N+](=O)[O-] | COC([N]C(=O)c1ccccc1)[N+](=O)[O-] + [H] | 456.1
- methyl: CC(NC(=O)c1ccccc1)[N+](=O)[O-] | CC([N]C(=O)c1ccccc1)[N+](=O)[O-] + [H] | 460.0
- acetyl: CC(=O)C(NC(=O)c1ccccc1)[N+](=O)[O-] | CC(=O)C([N]C(=O)c1ccccc1)[N+](=O)[O-] + [H] | 463.9
- nitro: O=C(NC([N+](=O)[O-])[N+](=O)[O-])c1ccccc1 | O=C([N]C([N+](=O)[O-])[N+](=O)[O-])c1ccccc1 + [H] | 465.7